Calculated isomers (isolated molecules, 298.15 K, from a machine-learned potential, ±0.3 kcal/mol)

**C7H12O2**

isomer: relative enthalpy (kcal/mol)
CC/C=C\C(=O)OCC: 2.0
CC/C=C/C(=O)OCC: 0.0

**C4H7ClF2**

FCC[C@@H](Cl)CF: 8.8
FCCC[C@@H](F)Cl: 7.4
FCC[C@@H](F)CCl: 7.8
CC[C@@H](Cl)C(F)F: 0.5
FC(F)CCCCl: 0.0